Calculated positions (Å), displacements from the relaxed shape (Å), forces (eV/Å, ±0.009) and work on the way back, half of force times distance (eV), distorted molecules. Atoms in the order of the SMILES, hydrogens last

CC(=O)OCC(=O)O/N=C/C(N)=O:

atom x y z dx dy dz Fx Fy Fz work
C1 3.043 1.041 3.018 0.014 -0.023 -0.015 -0.824 0.883 1.074 0.024
C2 2.426 0.307 1.898 -0.047 -0.004 0.030 1.106 1.151 -1.562 0.052
O3 2.029 -0.812 1.873 -0.023 0.001 -0.006 -0.460 -0.518 0.149 -0.005
O4 2.462 1.114 0.740 -0.025 0.039 -0.005 -0.182 -1.044 1.240 0.021
C5 1.847 0.468 -0.343 -0.019 0.003 0.024 0.772 0.836 -1.421 0.023
C6 0.355 0.449 -0.181 -0.010 0.015 -0.001 1.650 -0.877 -0.690 0.014
O7 -0.226 0.993 0.681 0.027 0.018 0.001 -1.194 0.458 0.554 0.012
O8 -0.124 -0.362 -1.191 0.039 -0.051 0.012 -1.123 0.630 0.592 0.034
N9 -1.533 -0.340 -1.120 0.032 0.004 0.043 -1.147 -2.061 -2.732 0.081
C10 -2.023 -1.089 -2.113 -0.011 -0.006 -0.017 2.449 1.588 2.238 0.037
C11 -3.463 -1.241 -2.229 0.033 0.000 -0.004 -2.467 -0.579 -0.746 0.039
N12 -4.214 -0.576 -1.296 0.016 0.009 0.008 -1.340 -1.362 -1.787 0.024
O13 -3.966 -1.935 -3.136 -0.017 -0.010 -0.014 1.026 1.108 1.454 0.024
H14 3.955 1.571 2.775 -0.004 0.016 0.017 0.094 -0.141 -0.351 0.004
H15 3.195 0.389 3.869 0.010 0.006 0.007 0.047 -0.162 -0.011 0.000
H16 2.315 1.821 3.326 0.000 -0.014 0.007 0.378 -0.381 -0.130 -0.002
H17 2.215 -0.545 -0.511 -0.016 0.002 0.015 -0.024 0.090 0.161 -0.001
H18 2.118 1.082 -1.246 0.015 0.000 -0.017 -0.370 -0.587 0.775 0.009
H19 -1.361 -1.603 -2.808 0.028 0.006 0.000 -0.253 0.084 0.070 0.003
H20 -5.236 -0.683 -1.346 -0.008 -0.014 -0.008 1.118 0.090 0.022 0.005
H21 -3.810 -0.061 -0.576 -0.030 -0.011 0.007 0.741 0.788 1.098 0.012

Sum of the work: 0.412 eV. Energy above the relaxed shape: 0.421 eV

CP(C)CC=C=C[Si](C)(C)C:

atom x y z dx dy dz Fx Fy Fz work
C1 -0.350 -3.401 0.794 -0.008 0.001 0.010 1.530 -0.719 -0.976 0.011
P2 1.214 -3.157 1.769 0.014 -0.013 0.027 -0.428 0.254 -0.655 0.013
C3 0.475 -2.792 3.388 0.015 0.021 -0.003 -0.101 -1.967 -0.033 0.021
C4 1.590 -1.423 1.211 -0.038 -0.006 0.010 2.600 0.280 0.587 0.047
C5 0.609 -0.352 1.436 0.039 0.020 0.032 -2.948 0.960 -2.384 0.086
C6 -0.281 0.045 0.467 -0.045 0.001 0.010 1.812 -0.274 1.281 0.035
C7 -0.991 0.516 -0.549 -0.006 0.027 -0.028 0.257 -0.993 1.129 0.030
Si8 -0.501 1.944 -1.588 -0.015 -0.016 -0.029 0.854 1.207 1.168 0.033
C9 1.161 2.577 -0.934 0.000 -0.008 0.019 0.024 -0.493 -0.999 0.008
C10 -1.795 3.291 -1.431 0.001 0.010 -0.031 -0.379 -0.291 1.134 0.019
C11 -0.344 1.436 -3.321 0.026 0.024 0.019 -0.325 -2.629 -0.671 0.042
H12 -1.025 -2.591 0.906 0.021 -0.012 -0.006 -0.672 0.786 0.150 0.012
H13 -0.077 -3.511 -0.289 0.028 -0.005 -0.014 -0.278 0.099 0.941 0.011
H14 -0.800 -4.327 1.117 0.010 0.002 0.001 -0.248 -0.283 0.075 0.001
H15 -0.321 -2.103 3.327 0.025 -0.023 -0.017 -0.774 1.059 0.015 0.022
H16 1.255 -2.496 4.050 0.027 -0.036 -0.028 0.414 0.406 0.660 0.011
H17 0.041 -3.739 3.769 -0.021 0.008 -0.019 0.330 0.455 -0.097 0.001
H18 1.858 -1.488 0.154 -0.030 0.004 0.011 -0.113 -0.043 -0.015 -0.002
H19 2.580 -1.103 1.730 0.041 0.036 -0.004 -1.450 -0.651 -0.694 0.040
H20 0.443 0.044 2.417 0.002 0.011 0.015 0.087 0.135 0.400 -0.004
H21 -1.911 -0.020 -0.729 0.010 0.009 -0.010 -0.368 -0.061 -0.160 0.001
H22 1.121 2.868 0.101 0.013 -0.012 0.006 -0.055 0.205 0.399 0.000
H23 1.940 1.795 -1.035 0.012 -0.020 0.008 -0.388 0.375 0.033 0.006
H24 1.463 3.433 -1.556 -0.021 -0.018 -0.021 0.020 -0.156 0.292 0.002
H25 -2.780 2.908 -1.742 -0.014 -0.004 -0.006 0.291 0.292 -0.075 0.002
H26 -1.527 4.180 -1.987 0.019 0.025 0.018 -0.070 0.144 -0.292 0.001
H27 -1.909 3.603 -0.360 -0.007 -0.004 0.005 0.157 -0.302 -0.819 0.002
H28 -1.325 0.957 -3.614 -0.012 -0.023 0.065 0.936 0.563 0.028 0.011
H29 0.436 0.623 -3.452 0.029 -0.035 0.014 -0.805 0.930 0.195 0.027
H30 -0.112 2.228 -3.989 0.023 -0.024 0.008 0.089 0.710 -0.616 0.010

Sum of the work: 0.502 eV. Energy above the relaxed shape: 0.513 eV